**Deprotonation enthalpies of CC(=O)NC1CCCCCC1NC(=O)NC1CCCCC1 (calculated, isolated molecules, 298.15 K, from a machine-learned potential, ±0.7 kcal/mol)**

| ion formed | atom | deprotonation enthalpy (kcal/mol) |
| --- | --- | --- |
| CC(=O)NC1CCCCCC1[N-]C(=O)NC1CCCCC1 | N | 345.3 |
| CC(=O)NC1CCCCCC1NC(=O)[N-]C1CCCCC1 | N | 346.2 |
| CC(=O)[N-]C1CCCCCC1NC(=O)NC1CCCCC1 | N | 346.9 |
| [CH2-]C(=O)NC1CCCCCC1NC(=O)NC1CCCCC1 | C | 365.1 |